# Reaction enthalpies from bond strengths, computed (isolated molecules, 298.15 K, bond dissociation enthalpies in kJ/mol, ±2 kJ/mol)

C=Cc1ccc(O)s1 + S -> Oc1ccc(S)s1 + C=C
Broken: C-C in C=Cc1ccc(O)s1 513.3, S-H in S 380.5
Formed: C-S in Oc1ccc(S)s1 387.5, C-H in C=C 462.1
ΔH = 893.8 - 849.6 = 44.2 kJ/mol